# Calculated bonds broken and formed (isolated molecules, 298.15 K, bond dissociation enthalpies in kJ/mol, ±2 kJ/mol)

COc1ccc2nc(Cl)[nH]c2c1 + hydrogen peroxide (OO) → Oc1ccc2nc(Cl)[nH]c2c1 + methyl hydroperoxide (COO); broken C-O in COc1ccc2nc(Cl)[nH]c2c1 424.6, O-O in hydrogen peroxide (OO) 209.5; formed C-O in Oc1ccc2nc(Cl)[nH]c2c1 464.9, O-O in methyl hydroperoxide (COO) 184.3; ΔH 634.1 - 649.2 = -15.1 kJ/mol